Geometry (calculated, gas phase, Å, at the energy minimum)

31
C12H14ClFN2O
H -4.753 -3.012 -0.471
C -0.895 -1.506 -2.656
H -4.108 -1.898 1.653
H -1.308 -2.016 -3.518
F 2.015 0.723 -0.853
H 0.086 -1.941 -2.452
H 4.239 1.588 0.484
C -1.802 -1.631 -1.466
Cl -3.504 -3.146 -2.954
N 3.734 1.678 1.357
C 0.262 0.476 0.765
C -3.835 -2.449 -0.393
C -2.998 -2.344 -1.497
C 1.646 2.615 0.553
O -0.251 0.698 1.845
H 0.322 -0.345 -1.053
C 2.951 2.917 1.330
H 2.710 3.190 2.357
H 0.764 2.978 1.075
H 2.294 0.592 2.413
H -0.748 -0.458 -2.926
C 1.618 1.090 0.449
C -3.468 -1.824 0.787
H -1.996 -0.610 1.785
C -1.462 -1.009 -0.248
C 2.718 0.635 1.409
H 1.656 3.027 -0.454
H 3.114 -0.341 1.139
C -2.285 -1.101 0.872
N -0.247 -0.301 -0.226
H 3.531 3.725 0.892

Structure: Cc1c(Cl)cccc1NC(=O)[C@@]1(F)CCNC1

20
C9H5ClN4S
N 0.599 -1.709 1.649
H -0.268 -1.566 3.492
C 1.643 -1.284 -1.640
C -1.669 1.872 0.636
N 2.483 -1.264 -3.702
C -0.033 0.020 0.036
H -2.333 1.673 -0.205
C 0.697 -1.154 0.404
H -0.995 2.678 0.344
C 0.114 0.534 -1.262
C -0.949 0.046 2.225
C -0.895 0.644 0.997
C 0.969 -0.130 -2.118
Cl -1.925 0.655 3.512
N 1.527 -1.793 -0.436
S 1.437 0.138 -3.736
H -0.423 1.416 -1.573
H -2.269 2.214 1.472
N 2.480 -1.864 -2.600
C -0.188 -1.127 2.505

Structure: Cc1c(Cl)cnc2nc3nnsc3cc12

30
C8H11ClFN5O2S2
N -1.383 -0.419 3.696
O 1.083 3.193 -2.380
H -1.540 -2.696 0.272
H -0.793 1.203 1.980
C -1.047 0.937 -1.879
S 1.382 -0.079 -2.339
H 3.994 2.166 -1.066
H 3.440 1.993 -2.668
H -0.853 -3.979 1.286
C 1.201 1.022 -0.924
N 3.363 2.481 -1.788
F 1.955 0.585 0.138
H -2.105 0.760 -1.690
O 1.896 3.378 -0.034
N -0.595 -0.038 0.291
H 0.170 -2.667 0.660
H -0.603 -0.231 -3.669
H -0.738 -1.193 -2.177
H -0.933 1.844 -2.468
N -1.609 -1.494 4.375
Cl -1.662 -4.159 4.090
S 1.839 2.695 -1.281
C -1.106 -2.152 2.285
C -0.413 -0.246 -2.600
C -0.800 0.222 1.508
N -1.077 -0.793 2.424
C -0.814 -2.919 1.051
C -0.297 1.095 -0.564
C -1.449 -2.562 3.547
H -0.506 2.053 -0.076

Structure: Cc1c(Cl)nnn1/C=N/[C@@H]1CCS[C@@]1(F)S(N)(=O)=O

30
C8H11ClFN5O2S2
C -3.878 0.670 -1.602
O 1.014 1.738 -1.024
S 1.995 0.722 -1.178
H -0.591 -1.829 -1.552
H -2.284 1.111 1.216
H 0.135 -2.361 2.164
C 2.085 -0.275 0.350
C -2.279 1.586 0.237
O 1.935 -0.239 -2.227
H -1.260 1.903 0.026
C 0.993 -1.735 1.923
S 2.090 0.705 1.846
H 3.547 2.223 -0.616
H -2.939 2.450 0.255
N -3.880 -0.386 -2.462
C -0.915 -1.053 -0.860
N -2.810 -1.077 -2.254
N -0.316 -0.670 0.184
C 0.995 -0.452 2.742
Cl -5.130 1.821 -1.595
N 3.435 1.461 -1.268
H 1.183 -2.126 -0.230
H 1.906 -2.302 2.103
F 3.275 -0.982 0.212
N -2.118 -0.470 -1.251
C -2.761 0.651 -0.809
C 0.952 -1.308 0.460
H 4.222 0.832 -1.328
H 1.394 -0.594 3.742
H 0.003 -0.012 2.795

Structure: Cc1c(Cl)nnn1/C=N/[C@@H]1CCS[C@]1(F)S(N)(=O)=O

30
C8H11ClFN5O2S2
H 4.620 0.986 0.517
C -2.514 -0.791 -3.001
C -0.042 -0.073 -1.378
H -2.016 -0.179 -3.752
C 1.239 0.833 0.454
O 1.101 -2.402 2.816
C -2.492 -0.145 -1.666
N -1.373 0.173 -0.954
H 3.728 0.253 -0.836
N -0.825 -0.888 2.701
C -3.506 0.258 -0.837
C 2.541 1.629 0.349
C 3.658 0.602 0.190
N 1.059 0.175 -0.825
S 0.415 -1.554 1.904
H 0.393 1.441 0.767
H -0.038 -0.565 -2.343
H -0.563 -0.541 3.612
Cl -5.179 0.150 -1.116
C 1.571 -0.175 1.572
F 1.552 0.562 2.758
H -1.352 -0.227 2.140
S 3.206 -0.818 1.247
N -1.704 0.726 0.237
H -2.031 -1.767 -2.972
H 2.503 2.307 -0.502
O -0.084 -2.029 0.658
H -3.548 -0.930 -3.303
H 2.679 2.210 1.259
N -2.999 0.779 0.306

Structure: Cc1c(Cl)nnn1/C=N\[C@@H]1CCS[C@]1(F)S(N)(=O)=O

42
C15H18F3N5O
C 3.028 -2.688 1.181
H 0.034 -3.057 2.510
H 1.517 -2.410 3.178
C -1.330 -0.230 1.667
H -2.758 5.346 -0.427
H 0.650 2.278 -2.173
O -2.668 2.469 -2.023
H -0.796 3.870 -0.438
H 3.191 -1.229 -1.034
C -3.386 3.412 -1.216
C 2.290 -0.999 -0.481
H 1.333 -6.578 -0.208
C -0.351 1.851 -2.096
C -1.357 2.969 -2.310
F -1.922 -1.382 2.006
C -0.060 -0.455 0.883
N 2.450 -4.839 2.173
N -0.560 1.283 -0.784
F -2.273 0.468 1.011
C 0.847 -1.397 1.405
H 0.011 -1.544 3.402
H 3.919 -2.643 0.558
F -1.106 0.443 2.809
H -1.321 3.267 -3.362
C -1.171 4.186 -1.412
H -0.458 1.100 -2.887
C -2.597 4.709 -1.294
N 1.950 -5.977 1.752
C 0.583 -2.134 2.696
N 2.518 -4.053 1.115
C 1.739 -5.816 0.431
C 2.030 -1.671 0.707
N 2.088 -4.612 -0.004
H 3.326 -2.550 2.218
C 0.234 0.267 -0.302
H -4.399 3.491 -1.605
C 1.425 -0.046 -0.975
H -1.536 1.235 -0.556
H -0.476 4.905 -1.841
H -3.431 3.042 -0.189
H -2.873 5.266 -2.190
H 1.666 0.457 -1.896

Structure: Cc1c(Cn2ncnn2)ccc(NC[C@@H]2CCCO2)c1C(F)(F)F